## Calculated geometry and vibrations (isolated molecules, Å, at the energy minimum)

### NC/C=C/C=C/CN, C6H12N2

20
C6H12N2
N 0.969 -2.439 3.040
C 0.812 -0.988 2.918
C 0.983 -0.580 1.492
C 0.062 0.097 0.793
C 0.225 0.487 -0.596
C -0.694 1.169 -1.292
C -0.531 1.564 -2.723
N -1.651 1.044 -3.510
H 0.902 -2.721 4.009
H 0.223 -2.906 2.542
H -0.150 -0.612 3.284
H 1.593 -0.527 3.525
H 1.908 -0.882 1.013
H -0.867 0.382 1.277
H 1.153 0.200 -1.082
H -1.630 1.448 -0.821
H 0.452 1.234 -3.076
H -0.557 2.652 -2.806
H -1.578 1.347 -4.472
H -1.624 0.033 -3.516

Vibrational wavenumbers, cm⁻¹: 46, 93, 101, 116, 181, 257, 264, 307, 324, 346, 484, 518, 537, 794, 838, 857, 878, 932, 935, 967, 1019, 1039, 1046, 1130, 1146, 1163, 1169, 1200, 1239, 1289, 1315, 1318, 1331, 1366, 1417, 1432, 1511, 1512, 1655, 1656, 1680, 1721, 2991, 2992, 3055, 3055, 3135, 3141, 3152, 3153, 3502, 3503, 3592, 3593
Zero-point energy: 4.835 eV
Entropy at 298.15 K (vibrations below 60 cm^-1 counted as 60): 400.4 J/(mol K)
Rotational constants (GHz): 8.706, 0.558, 0.547

### NC/C=C\C=C/Cc1ccccc1, C12H15N

28
C12H15N
N 0.317 2.003 4.416
C 1.348 2.091 3.377
C 1.635 0.789 2.692
C 1.437 0.490 1.396
C 0.927 1.397 0.380
C 0.727 1.093 -0.913
C 0.981 -0.228 -1.577
C -0.306 -0.932 -1.946
C -1.254 -1.222 -0.963
C -2.431 -1.884 -1.286
C -2.682 -2.261 -2.603
C -1.749 -1.970 -3.589
C -0.568 -1.310 -3.260
H -0.516 1.580 4.027
H 0.627 1.386 5.157
H 1.041 2.852 2.663
H 2.258 2.462 3.852
H 2.011 0.001 3.338
H 1.670 -0.519 1.081
H 0.676 2.402 0.693
H 0.312 1.861 -1.555
H 1.577 -0.876 -0.935
H 1.563 -0.066 -2.486
H -1.067 -0.918 0.060
H -3.154 -2.104 -0.513
H -3.600 -2.773 -2.856
H -1.937 -2.255 -4.615
H 0.157 -1.087 -4.032

Vibrational wavenumbers, cm⁻¹: 16, 20, 41, 47, 125, 158, 206, 235, 262, 291, 350, 401, 410, 469, 508, 521, 606, 628, 637, 710, 741, 754, 803, 845, 858, 859, 906, 922, 939, 962, 983, 988, 1005, 1011, 1018, 1041, 1051, 1088, 1098, 1115, 1172, 1183, 1200, 1223, 1224, 1268, 1293, 1308, 1338, 1355, 1366, 1389, 1402, 1474, 1485, 1493, 1500, 1532, 1633, 1644, 1653, 1664, 1700, 3047, 3055, 3093, 3111, 3138, 3153, 3170, 3171, 3171, 3184, 3185, 3194, 3206, 3493, 3578
Zero-point energy: 6.576 eV
Entropy at 298.15 K (vibrations below 60 cm^-1 counted as 60): 474.5 J/(mol K)
Rotational constants (GHz): 1.900, 0.300, 0.272